**Bonds broken and formed (computed, gas phase, 298.15 K, bond dissociation enthalpies in kJ/mol, machine-learned potential, ±2 kJ/mol)**

CS(=O)(=O)CN=CCC(=O)O + chlorine, ClCl -> CS(=O)(=O)CN=CCCl + O=C(O)Cl
Broken: C-C in CS(=O)(=O)CN=CCC(=O)O 336.8, Cl-Cl in chlorine, ClCl 242.0
Formed: C-Cl in CS(=O)(=O)CN=CCCl 297.9, C-Cl in O=C(O)Cl 352.0
ΔH = 578.8 - 649.9 = -71.1 kJ/mol